Computed bonds broken and formed (isolated molecules, 298.15 K, bond dissociation enthalpies in kJ/mol, from a machine-learned potential, ±2 kJ/mol)

NC=Cc1ccccc1 + F -> Fc1ccccc1 + C=CN; broken C-C in NC=Cc1ccccc1 493, F-H in F 570; formed C-F in Fc1ccccc1 530, C-H in C=CN 472; ΔH 1063 - 1002 = 61 kJ/mol

Cc1cccc(C)c1 + N -> CN + Cc1ccccc1; broken C-C in Cc1cccc(C)c1 431, N-H in N 449; formed C-N in CN 352, C-H in Cc1ccccc1 470; ΔH 880 - 822 = 58 kJ/mol

Cc1cccc(CN)c1 + Cl -> NCc1cccc(CCl)c1 + [H][H]; broken C-H in Cc1cccc(CN)c1 374, Cl-H in Cl 431; formed C-Cl in NCc1cccc(CCl)c1 300, H-H in [H][H] 435; ΔH 805 - 735 = 70 kJ/mol

CNc1cccc(C)c1 + C -> Cc1cccc(C)c1 + CN; broken C-N in CNc1cccc(C)c1 419, C-H in C 438; formed C-C in Cc1cccc(C)c1 431, N-H in CN 416; ΔH 857 - 847 = 10 kJ/mol

CNc1cccc(F)c1 + CCl -> Cc1cccc(F)c1 + CNCl; broken C-N in CNc1cccc(F)c1 424, C-Cl in CCl 350; formed C-C in Cc1cccc(F)c1 433, N-Cl in CNCl 249; ΔH 774 - 682 = 92 kJ/mol